# Conformers (computed, isolated molecules, atoms numbered as in the SMILES, hydrogens last, ±0.004 eV)

## O=C(COC[C@H]1CCC[C@@H]2CCCS[C@H]21)N[C@H]1CO1

| conformer | shape | ΔE (eV) |
| --- | --- | --- |
| 1 | O1-C2-C3-O4 178°; C2-C3-O4-C5 -180°; C3-O4-C5-C6 -170°; O4-C5-C6-C7 -67°; O1-C2-N16-C17 -6°; C5 on C6 axial; C11 on C10 equatorial; S14 on C15 equatorial; C9 on C10 equatorial; C6 on C15 equatorial | 0.000 |
| 2 | O1-C2-C3-O4 -176°; C2-C3-O4-C5 -173°; C3-O4-C5-C6 -177°; O4-C5-C6-C7 66°; O1-C2-N16-C17 -6° | 0.243 |
| 3 | O1-C2-C3-O4 174°; C2-C3-O4-C5 166°; C3-O4-C5-C6 69°; O4-C5-C6-C7 46°; O1-C2-N16-C17 -5° | 0.255 |
| 4 | O1-C2-C3-O4 0°; C2-C3-O4-C5 176°; C3-O4-C5-C6 -168°; O4-C5-C6-C7 -67°; O1-C2-N16-C17 172°; C5 on C6 axial; C11 on C10 equatorial; S14 on C15 equatorial; C9 on C10 equatorial; C6 on C15 equatorial | 0.256 |
| 5 | O1-C2-C3-O4 -157°; C2-C3-O4-C5 78°; C3-O4-C5-C6 -121°; O4-C5-C6-C7 -172°; O1-C2-N16-C17 9° | 0.284 |

## O[C@H](S)Oc1nnns1

| conformer | shape | ΔE (eV) |
| --- | --- | --- |
| 1 | H10-O1-C2-S3 59°; O1-C2-S3-H12 -54°; O1-C2-O4-C5 59°; C2-O4-C5-N6 -4°; hydrogen bond O1-H···N6 2.11 Å | 0.000 |
| 2 | H10-O1-C2-S3 -169°; O1-C2-S3-H12 -44°; O1-C2-O4-C5 -65°; C2-O4-C5-N6 5°; hydrogen bond O1-H···N6 2.10 Å | 0.003 |
| 3 | H10-O1-C2-S3 -169°; O1-C2-S3-H12 177°; O1-C2-O4-C5 -66°; C2-O4-C5-N6 5°; hydrogen bond O1-H···N6 2.14 Å | 0.027 |
| 4 | H10-O1-C2-S3 -170°; O1-C2-S3-H12 55°; O1-C2-O4-C5 -66°; C2-O4-C5-N6 4°; hydrogen bond O1-H···N6 2.18 Å | 0.051 |
| 5 | H10-O1-C2-S3 41°; O1-C2-S3-H12 67°; O1-C2-O4-C5 -148°; C2-O4-C5-N6 2° | 0.099 |

## CS(=O)(=O)CO/C=C/CC#N

| conformer | shape | ΔE (eV) |
| --- | --- | --- |
| 1 | C1-S2-C5-O6 54°; S2-C5-O6-C7 92°; C5-O6-C7-C8 -15°; C7-C8-C9-C10 -1° | 0.000 |
| 2 | C1-S2-C5-O6 -59°; S2-C5-O6-C7 -82°; C5-O6-C7-C8 169°; C7-C8-C9-C10 -4° | 0.015 |
| 3 | C1-S2-C5-O6 -58°; S2-C5-O6-C7 -80°; C5-O6-C7-C8 -173°; C7-C8-C9-C10 -119° | 0.017 |
| 4 | C1-S2-C5-O6 55°; S2-C5-O6-C7 76°; C5-O6-C7-C8 -177°; C7-C8-C9-C10 -121° | 0.024 |
| 5 | C1-S2-C5-O6 -56°; S2-C5-O6-C7 -177°; C5-O6-C7-C8 1°; C7-C8-C9-C10 3° | 0.046 |

## CS(=O)(=O)CO/C=C\CC#N

| conformer | shape | ΔE (eV) |
| --- | --- | --- |
| 1 | C1-S2-C5-O6 -60°; S2-C5-O6-C7 -77°; C5-O6-C7-C8 171°; C7-C8-C9-C10 -60° | 0.000 |
| 2 | C1-S2-C5-O6 58°; S2-C5-O6-C7 82°; C5-O6-C7-C8 171°; C7-C8-C9-C10 -124° | 0.073 |
| 3 | C1-S2-C5-O6 -60°; S2-C5-O6-C7 -82°; C5-O6-C7-C8 -177°; C7-C8-C9-C10 123° | 0.074 |

## Cc1ccc(C(=N)CCN)cc1

| conformer | shape | ΔE (eV) |
| --- | --- | --- |
| 1 | C4-C5-C6-N7 151°; C5-C6-C8-C9 -175°; C6-C8-C9-N10 -70°; C8-C9-N10-H23 -172° | 0.000 |
| 2 | C4-C5-C6-N7 -139°; C5-C6-C8-C9 -122°; C6-C8-C9-N10 62°; C8-C9-N10-H23 -74° | 0.058 |
| 3 | C4-C5-C6-N7 -27°; C5-C6-C8-C9 97°; C6-C8-C9-N10 68°; C8-C9-N10-H23 66° | 0.069 |
| 4 | C4-C5-C6-N7 -42°; C5-C6-C8-C9 -58°; C6-C8-C9-N10 -52°; C8-C9-N10-H23 -176° | 0.073 |
| 5 | C4-C5-C6-N7 35°; C5-C6-C8-C9 69°; C6-C8-C9-N10 -179°; C8-C9-N10-H23 -58° | 0.086 |

## FC(F)(F)Oc1nccc(-c2ccco2)n1

| conformer | shape | ΔE (eV) |
| --- | --- | --- |
| 1 | F1-C2-O5-C6 -61°; C2-O5-C6-N7 179°; C9-C10-C11-C12 180° | 0.000 |
| 2 | F1-C2-O5-C6 -61°; C2-O5-C6-N7 -1°; C9-C10-C11-C12 -179° | 0.008 |
| 3 | F1-C2-O5-C6 62°; C2-O5-C6-N7 -1°; C9-C10-C11-C12 0° | 0.127 |